**Conformers, calculated (isolated molecules, atoms numbered as in the SMILES, hydrogens last, machine-learned potential, ±0.1 kcal/mol)**

C[C@H](N)O[C@]1(S[C@@H]2C[C@H](N(C)CC=O)CO2)OC[C@@H](B(O)O)O1:

| conformer | shape | relative energy (kcal/mol) |
| --- | --- | --- |
| 1 | C1-C2-N3-H28 -55°; C1-C2-O4-C5 -145°; C2-O4-C5-S6 -171°; O4-C5-S6-C7 73°; C5-S6-C7-C8 -160°; hydrogen bond O22-H···O16 1.84 Å | 0.00 |
| 2 | C1-C2-N3-H28 -56°; C1-C2-O4-C5 -98°; C2-O4-C5-S6 -61°; O4-C5-S6-C7 -53°; C5-S6-C7-C8 -154°; hydrogen bond N3-H···O16 2.14 Å; hydrogen bond O22-H···O23 2.21 Å | 3.86 |
| 3 | C1-C2-N3-H28 -55°; C1-C2-O4-C5 -145°; C2-O4-C5-S6 -174°; O4-C5-S6-C7 61°; C5-S6-C7-C8 -88° | 5.19 |
| 4 | C1-C2-N3-H28 -55°; C1-C2-O4-C5 -144°; C2-O4-C5-S6 -169°; O4-C5-S6-C7 -41°; C5-S6-C7-C8 -58°; hydrogen bond O22-H···O23 2.23 Å | 6.35 |
| 5 | C1-C2-N3-H28 -60°; C1-C2-O4-C5 -148°; C2-O4-C5-S6 73°; O4-C5-S6-C7 -165°; C5-S6-C7-C8 -38°; hydrogen bond O21-H···O14 2.24 Å; hydrogen bond O22-H···O14 2.27 Å | 7.80 |

C#CCC[C@H](Br)CF:

| conformer | shape | relative energy (kcal/mol) |
| --- | --- | --- |
| 1 | C2-C3-C4-C5 -59°; C3-C4-C5-Br6 -66°; C4-C5-C7-F8 -62° | 0.00 |
| 2 | C2-C3-C4-C5 -178°; C3-C4-C5-Br6 -67°; C4-C5-C7-F8 -63° | 0.74 |
| 3 | C2-C3-C4-C5 -59°; C3-C4-C5-Br6 -65°; C4-C5-C7-F8 54° | 0.93 |
| 4 | C2-C3-C4-C5 55°; C3-C4-C5-Br6 180°; C4-C5-C7-F8 50° | 1.39 |
| 5 | C2-C3-C4-C5 -175°; C3-C4-C5-Br6 66°; C4-C5-C7-F8 -55° | 1.41 |

N#CC[C@@H]1CC[C@@H](CC(=O)O)CC1:

| conformer | shape | relative energy (kcal/mol) |
| --- | --- | --- |
| 1 | C2-C3-C4-C5 -62°; C6-C7-C8-C9 -169°; C7-C8-C9-O10 15°; C8-C9-O11-H24 -178°; C3 on C4 equatorial; C8 on C7 equatorial | 0.00 |
| 2 | C2-C3-C4-C5 -176°; C6-C7-C8-C9 -168°; C7-C8-C9-O10 17°; C8-C9-O11-H24 -178°; C3 on C4 equatorial; C8 on C7 equatorial | 0.15 |
| 3 | C2-C3-C4-C5 62°; C6-C7-C8-C9 -68°; C7-C8-C9-O10 -16°; C8-C9-O11-H24 178°; C3 on C4 equatorial; C8 on C7 equatorial | 0.26 |
| 4 | C2-C3-C4-C5 62°; C6-C7-C8-C9 -180°; C7-C8-C9-O10 -116°; C8-C9-O11-H24 -179°; C3 on C4 equatorial; C8 on C7 equatorial | 0.62 |
| 5 | C2-C3-C4-C5 -61°; C6-C7-C8-C9 -179°; C7-C8-C9-O10 -117°; C8-C9-O11-H24 -180°; C3 on C4 equatorial; C8 on C7 equatorial | 0.63 |

C=CC[C@H](C)OC(=O)CCc1ccccc1:

| conformer | shape | relative energy (kcal/mol) |
| --- | --- | --- |
| 1 | C1-C2-C3-C4 117°; C2-C3-C4-C5 -68°; C3-C4-O6-C7 -82°; C4-O6-C7-O8 -4°; O6-C7-C9-C10 -126° | 0.00 |
| 2 | C1-C2-C3-C4 -110°; C2-C3-C4-C5 -65°; C3-C4-O6-C7 -82°; C4-O6-C7-O8 -3°; O6-C7-C9-C10 -131° | 0.44 |
| 3 | C1-C2-C3-C4 118°; C2-C3-C4-C5 -70°; C3-C4-O6-C7 -83°; C4-O6-C7-O8 0°; O6-C7-C9-C10 139° | 0.51 |
| 4 | C1-C2-C3-C4 -119°; C2-C3-C4-C5 -176°; C3-C4-O6-C7 -153°; C4-O6-C7-O8 0°; O6-C7-C9-C10 47° | 1.19 |
| 5 | C1-C2-C3-C4 -119°; C2-C3-C4-C5 179°; C3-C4-O6-C7 -98°; C4-O6-C7-O8 -4°; O6-C7-C9-C10 -77° | 1.28 |

CS(=O)(=O)c1ccncc1Br:

| conformer | shape | relative energy (kcal/mol) |
| --- | --- | --- |
| 1 | C1-S2-C5-C6 113° | 0.00 |
| 2 | C1-S2-C5-C6 0° | 3.85 |

CCCO[C@]12S[C@H]1C[C@@H](OC)[C@@H]2NC(C)=O:

| conformer | shape | relative energy (kcal/mol) |
| --- | --- | --- |
| 1 | C1-C2-C3-O4 62°; C2-C3-O4-C5 -174°; C3-O4-C5-S6 -74°; C8-C9-O10-C11 -162°; C9-C12-N13-C14 80° | 0.00 |
| 2 | C1-C2-C3-O4 -67°; C2-C3-O4-C5 -88°; C3-O4-C5-S6 -63°; C8-C9-O10-C11 -162°; C9-C12-N13-C14 81° | 1.86 |
| 3 | C1-C2-C3-O4 -63°; C2-C3-O4-C5 179°; C3-O4-C5-S6 -70°; C8-C9-O10-C11 -165°; C9-C12-N13-C14 -61° | 2.43 |
| 4 | C1-C2-C3-O4 -179°; C2-C3-O4-C5 -178°; C3-O4-C5-S6 -70°; C8-C9-O10-C11 -75°; C9-C12-N13-C14 -61° | 2.57 |